Isomers, calculated (isolated molecules, 298.15 K):

**C11H10N2S (±0.03 eV)**

isomer,relative enthalpy (eV)
CSc1ccc(-c2ccccc2)nn1,1.189
c1cc2nc3c(cc2cn1)SCCC3,0.000
C=CCSc1cnc2ccccc2n1,0.854
c1ccc(CSc2ccnnc2)cc1,1.511
c1ccc(SCc2ncccn2)cc1,0.509

**C8H15NSi (±0.009 eV)**

isomer,relative enthalpy (eV)
C/C(=C\CC#N)[Si](C)(C)C,0.000
C/C(=C/CC#N)[Si](C)(C)C,0.045

**C8H10S2 (±0.02 eV)**

isomer,relative enthalpy (eV)
CSCc1cccc(S)c1,0.079
SCCc1cccc(S)c1,0.000
CSc1cccc(CS)c1,0.100

**C12H10F3NO2 (±0.03 eV)**

isomer,relative enthalpy (eV)
CC#C[C@@H]1C[C@H]1C(=O)Oc1[nH]ccc1C(F)(F)F,2.430
C=C/C=C(\OC(F)(F)F)C(=O)c1ccc(N)cc1,1.025
OCCc1cccc2c(OC(F)(F)F)ccnc12,0.000
OCCc1cc(-c2ccc(C(F)(F)F)cc2)on1,1.274

**C12H14ClFO (±0.03 eV)**

isomer,relative enthalpy (eV)
CC(=O)C[C@@H](Cl)CCc1ccc(F)cc1,0.000
Fc1cccc(COC2CCCC2)c1Cl,0.724

**C12H15N3O3S2 (±0.013 eV)**

isomer,relative enthalpy (eV)
O=C(N[C@@H]1C[C@@H]2CSC[C@@H]2O1)[C@@H]1SCCc2nnoc21,0.000
O=C(N[C@@H]1C[C@@H]2CSC[C@@H]2O1)[C@H]1SCCc2nnoc21,0.016
O=C(N[C@@H]1C[C@@H]2CSC[C@H]2O1)[C@@H]1SCCc2nnoc21,0.445
O=C(N[C@@H]1C[C@@H]2CSC[C@H]2O1)[C@H]1SCCc2nnoc21,0.451

**C7H11BO5 (±0.01 eV)**

isomer,relative enthalpy (eV)
C=CO[C@@H](/C=C/OC(C)=O)B(O)O,0.000
C=CO[C@@H](/C=C\OC(C)=O)B(O)O,0.007

**C14H22N4O2 (±0.013 eV)**

isomer,relative enthalpy (eV)
O/N=C\c1nnoc1CC[C@@]12CCCC[C@@H]1NCCC2,0.180
O/N=C\c1nnoc1CC[C@@]12CCCC[C@H]1NCCC2,0.131
O/N=C/c1nnoc1CC[C@@]12CCCC[C@@H]1NCCC2,0.106
O/N=C/c1nnoc1CC[C@@]12CCCC[C@H]1NCCC2,0.000